Computed bond dissociation enthalpy by substituent (isolated molecules, 298.15 K, ±0.5 kcal/mol)

substituent: molecule; product; bond dissociation enthalpy (kcal/mol)
- dimethylphosphino: CP(C)c1ncccc1Br; CP(C)c1nc[c]cc1Br + [H]; 113.0
- H: Brc1cccnc1 (3-bromopyridine); Brc1c[c]cnc1 + [H]; 113.1
- isopropyl: CC(C)c1ncccc1Br; CC(C)c1nc[c]cc1Br + [H]; 113.3
- ethyl: CCc1ncccc1Br; CCc1nc[c]cc1Br + [H]; 113.3
- methyl: Cc1ncccc1Br; Cc1nc[c]cc1Br + [H]; 113.4
- methoxycarbonyl: COC(=O)c1ncccc1Br; COC(=O)c1nc[c]cc1Br + [H]; 113.4
- benzyl: Brc1cccnc1Cc1ccccc1; Brc1c[c]cnc1Cc1ccccc1 + [H]; 113.4
- azidocarbonyl: [N-]=[N+]=NC(=O)c1ncccc1Br; [N-]=[N+]=NC(=O)c1nc[c]cc1Br + [H]; 113.5
- ethynyl: C#Cc1ncccc1Br; C#Cc1nc[c]cc1Br + [H]; 113.5
- formyl: O=Cc1ncccc1Br; O=Cc1nc[c]cc1Br + [H]; 113.5
- vinyl: C=Cc1ncccc1Br; C=Cc1nc[c]cc1Br + [H]; 113.6
- trifluoromethyl: FC(F)(F)c1ncccc1Br; FC(F)(F)c1nc[c]cc1Br + [H]; 113.7
- bromo: Brc1cccnc1Br; Brc1c[c]cnc1Br + [H]; 114.0
- acetoxy: CC(=O)Oc1ncccc1Br; CC(=O)Oc1nc[c]cc1Br + [H]; 114.2
- fluoro: Fc1ncccc1Br; Fc1nc[c]cc1Br + [H]; 114.7
- phosphonooxy: O=P(O)(O)Oc1ncccc1Br; O=P(O)(O)Oc1nc[c]cc1Br + [H]; 115.3

- methyl: Cc1ccc2ccoc2c1; Cc1ccc2[c]coc2c1 + [H]; 120.0
- tert-butyl: CC(C)(C)c1ccc2ccoc2c1; CC(C)(C)c1ccc2[c]coc2c1 + [H]; 120.0
- cyclopropyl: c1cc2ccc(C3CC3)cc2o1; [c]1coc2cc(C3CC3)ccc12 + [H]; 120.0
- isopropyl: CC(C)c1ccc2ccoc2c1; CC(C)c1ccc2[c]coc2c1 + [H]; 120.0
- acetamido: CC(=O)Nc1ccc2ccoc2c1; CC(=O)Nc1ccc2[c]coc2c1 + [H]; 120.1
- benzyl: c1ccc(Cc2ccc3ccoc3c2)cc1; [c]1coc2cc(Cc3ccccc3)ccc12 + [H]; 120.1
- H: c1ccc2occc2c1; [c]1coc2ccccc12 + [H]; 120.1
- vinyl: C=Cc1ccc2ccoc2c1; C=Cc1ccc2[c]coc2c1 + [H]; 120.2
- hydroxymethyl: OCc1ccc2ccoc2c1; OCc1ccc2[c]coc2c1 + [H]; 120.2
- mercapto: Sc1ccc2ccoc2c1; Sc1ccc2[c]coc2c1 + [H]; 120.2
- acetoxy: CC(=O)Oc1ccc2ccoc2c1; CC(=O)Oc1ccc2[c]coc2c1 + [H]; 120.3
- ethynyl: C#Cc1ccc2ccoc2c1; C#Cc1ccc2[c]coc2c1 + [H]; 120.3
- carbamoyl: NC(=O)c1ccc2ccoc2c1; NC(=O)c1ccc2[c]coc2c1 + [H]; 120.4
- chloro: Clc1ccc2ccoc2c1; Clc1ccc2[c]coc2c1 + [H]; 120.4
- acetyl: CC(=O)c1ccc2ccoc2c1; CC(=O)c1ccc2[c]coc2c1 + [H]; 120.4
- bromo: Brc1ccc2ccoc2c1; Brc1ccc2[c]coc2c1 + [H]; 120.4
- carboxy: O=C(O)c1ccc2ccoc2c1; O=C(O)c1ccc2[c]coc2c1 + [H]; 120.4
- trifluoromethyl: FC(F)(F)c1ccc2ccoc2c1; FC(F)(F)c1ccc2[c]coc2c1 + [H]; 120.5
- cyano: N#Cc1ccc2ccoc2c1; N#Cc1ccc2[c]coc2c1 + [H]; 120.7
- nitro: O=[N+]([O-])c1ccc2ccoc2c1; O=[N+]([O-])c1ccc2[c]coc2c1 + [H]; 120.7

- ethynyl: C#CCS(=O)(=O)NC; C#C[CH2] + CN[S](=O)=O; 60.9
- cyano: CNS(=O)(=O)CC#N; CN[S](=O)=O + [CH2]C#N; 62.4
- formyl: CNS(=O)(=O)CC=O; CN[S](=O)=O + [CH2]C=O; 64.9
- nitro: CNS(=O)(=O)C[N+](=O)[O-]; CN[S](=O)=O + [CH2][N+](=O)[O-]; 67.4
- chloro: CNS(=O)(=O)CCl; CN[S](=O)=O + [CH2]Cl; 68.4
- methoxycarbonyl: CNS(=O)(=O)CC(=O)OC; CN[S](=O)=O + [CH2]C(=O)OC; 68.8
- methoxy: CNS(=O)(=O)COC; CN[S](=O)=O + [CH2]OC; 69.1
- acetamido: CNS(=O)(=O)CNC(C)=O; CN[S](=O)=O + [CH2]NC(C)=O; 69.2
- trifluoromethyl: CNS(=O)(=O)CC(F)(F)F; CN[S](=O)=O + [CH2]C(F)(F)F; 69.7
- bromo: CNS(=O)(=O)CBr; CN[S](=O)=O + [CH2]Br; 69.9
- fluoro: CNS(=O)(=O)CF; CN[S](=O)=O + [CH2]F; 70.2
- carbamoyl: CNS(=O)(=O)CC(N)=O; CN[S](=O)=O + [CH2]C(N)=O; 71.0
- hydroxy: CNS(=O)(=O)CO; CN[S](=O)=O + [CH2]O; 71.0
- cyclopropyl: CNS(=O)(=O)CC1CC1; CN[S](=O)=O + [CH2]C1CC1; 72.0
- isopropyl: CNS(=O)(=O)CC(C)C; CN[S](=O)=O + [CH2]C(C)C; 74.1
- H: CNS(C)(=O)=O; CN[S](=O)=O + [CH3]; 74.1
- ethyl: CCCS(=O)(=O)NC; [CH2]CC + CN[S](=O)=O; 74.4
- benzyl: CNS(=O)(=O)CCc1ccccc1; CN[S](=O)=O + [CH2]Cc1ccccc1; 74.9
- methylsulfonyl: CNS(=O)(=O)CS(C)(=O)=O; CN[S](=O)=O + [CH2]S(C)(=O)=O; 75.5
- hydroxymethyl: CNS(=O)(=O)CCO; CN[S](=O)=O + [CH2]CO; 76.2